Conformers of C#CCCCCCl (computed, gas phase, atoms numbered as in the SMILES, hydrogens last, ±0.004 eV)

| conformer | shape | relative energy (eV) |
| --- | --- | --- |
| 1 | C2-C3-C4-C5 -55°; C3-C4-C5-C6 -54°; C4-C5-C6-Cl7 -58° | 0.000 |
| 2 | C2-C3-C4-C5 63°; C3-C4-C5-C6 -177°; C4-C5-C6-Cl7 -64° | 0.011 |
| 3 | C2-C3-C4-C5 62°; C3-C4-C5-C6 177°; C4-C5-C6-Cl7 65° | 0.030 |
| 4 | C2-C3-C4-C5 -64°; C3-C4-C5-C6 178°; C4-C5-C6-Cl7 178° | 0.035 |
| 5 | C2-C3-C4-C5 179°; C3-C4-C5-C6 -178°; C4-C5-C6-Cl7 -66° | 0.038 |